**Conformers, calculated (isolated molecules, atoms numbered as in the SMILES, hydrogens last, from a machine-learned potential, ±0.1 kcal/mol)**

**CC(=O)C[C@@H]1C[C@@H]1/C=C\[N+](=O)[O-]**

| conformer | shape | energy above the lowest (kcal/mol) |
| --- | --- | --- |
| 1 | C1-C2-C4-C5 39°; C2-C4-C5-C6 135°; C6-C7-C8-C9 165°; C8-C9-N10-O11 -162° | 0.00 |
| 2 | C1-C2-C4-C5 178°; C2-C4-C5-C6 -92°; C6-C7-C8-C9 155°; C8-C9-N10-O11 -177° | 0.68 |
| 3 | C1-C2-C4-C5 -74°; C2-C4-C5-C6 -74°; C6-C7-C8-C9 155°; C8-C9-N10-O11 6° | 1.24 |
| 4 | C1-C2-C4-C5 166°; C2-C4-C5-C6 152°; C6-C7-C8-C9 72°; C8-C9-N10-O11 21° | 2.32 |

**CC(=O)C[C@@H]1C[C@H]1/C=C/[N+](=O)[O-]**

| conformer | shape | energy above the lowest (kcal/mol) |
| --- | --- | --- |
| 1 | C1-C2-C4-C5 -168°; C2-C4-C5-C6 33°; C6-C7-C8-C9 -146°; C8-C9-N10-O11 -1° | 0.00 |
| 2 | C1-C2-C4-C5 -176°; C2-C4-C5-C6 157°; C6-C7-C8-C9 99°; C8-C9-N10-O11 0° | 0.21 |
| 3 | C1-C2-C4-C5 179°; C2-C4-C5-C6 158°; C6-C7-C8-C9 100°; C8-C9-N10-O11 0° | 0.25 |
| 4 | C1-C2-C4-C5 175°; C2-C4-C5-C6 149°; C6-C7-C8-C9 -13°; C8-C9-N10-O11 -180° | 0.45 |
| 5 | C1-C2-C4-C5 -92°; C2-C4-C5-C6 158°; C6-C7-C8-C9 48°; C8-C9-N10-O11 179° | 1.97 |